# Isomers of C6H9NO (calculated, isolated molecules, 298.15 K, machine-learned potential, ±1.5 kJ/mol)

| isomer | ΔH relative to the lowest isomer listed (kJ/mol) |
| --- | --- |
| C#CC[C@H]1C[N@]1OC | 425.3 |
| CN(C)C#CCC=O | 228.4 |
| NCCC#CCC=O | 171.9 |
| C=C(C)C1=NOCC1 | 169.2 |
| C=CC[C@H]1N[C@@H]1C=O | 158.6 |
| C#CCC(=O)CCN | 156.3 |
| CCC=C=CC(N)=O | 61.6 |
| CC(C)(C=O)CC#N | 0.0 |